**Bond dissociation enthalpy by substituent (calculated, isolated molecules, 298.15 K, ±0.6 kcal/mol)**

substituent: molecule | product | bond dissociation enthalpy (kcal/mol)
fluoro: CSCOC(=O)CF | CS[CH]OC(=O)CF + [H] | 94.9
amino: CSCOC(=O)CN | CS[CH]OC(=O)CN + [H] | 94.5
dimethoxyphosphoryloxy: COP(=O)(OC)OCC(=O)OCSC | COP(=O)(OC)OCC(=O)O[CH]SC + [H] | 94.9
nitro: CSCOC(=O)C[N+](=O)[O-] | CS[CH]OC(=O)C[N+](=O)[O-] + [H] | 94.7
phosphonooxy: CSCOC(=O)COP(=O)(O)O | CS[CH]OC(=O)COP(=O)(O)O + [H] | 96.2

cyanomethyl: N#CCCC(=O)NCOc1ccccc1 | N#CCCC(=O)[N]COc1ccccc1 + [H] | 109.5
cyclopropyl: O=C(CC1CC1)NCOc1ccccc1 | O=C(CC1CC1)[N]COc1ccccc1 + [H] | 109.8
H: CC(=O)NCOc1ccccc1 | CC(=O)[N]COc1ccccc1 + [H] | 109.1
trifluoromethoxy: O=C(COC(F)(F)F)NCOc1ccccc1 | O=C(COC(F)(F)F)[N]COc1ccccc1 + [H] | 112.1
allyl: C=CCCC(=O)NCOc1ccccc1 | C=CCCC(=O)[N]COc1ccccc1 + [H] | 110.4

methoxy: COc1cccc(-c2ccccc2)n1 | COc1[c]ccc(-c2ccccc2)n1 + [H] | 115.0
acetyl: CC(=O)c1cccc(-c2ccccc2)n1 | CC(=O)c1[c]ccc(-c2ccccc2)n1 + [H] | 115.4
hydroxy: Oc1cccc(-c2ccccc2)n1 | Oc1[c]ccc(-c2ccccc2)n1 + [H] | 115.2
nitro: O=[N+]([O-])c1cccc(-c2ccccc2)n1 | O=[N+]([O-])c1[c]ccc(-c2ccccc2)n1 + [H] | 115.8
H: 2-phenylpyridine (c1ccc(-c2ccccn2)cc1) | [c]1ccc(-c2ccccc2)nc1 + [H] | 113.7